## Calculated effects of one substituent (isolated molecules, 298.15 K, machine-learned potential, ±2 kJ/mol)

### Bond dissociation enthalpy

| substituent | molecule | product | bond dissociation enthalpy (kJ/mol) |
| --- | --- | --- | --- |
| trimethylsilyl | C[Si](C)(C)CSCc1ccc(F)cc1 | C[Si](C)(C)C[S] + [CH2]c1ccc(F)cc1 | 250.7 |
| H | CSCc1ccc(F)cc1 | C[S] + [CH2]c1ccc(F)cc1 | 257.7 |
| methylthio | CSCSCc1ccc(F)cc1 | CSC[S] + [CH2]c1ccc(F)cc1 | 267.7 |
| acetamido | CC(=O)NCSCc1ccc(F)cc1 | CC(=O)NC[S] + [CH2]c1ccc(F)cc1 | 272.9 |
| methylsulfinyl | CS(=O)CSCc1ccc(F)cc1 | CS(=O)C[S] + [CH2]c1ccc(F)cc1 | 274.7 |
| 2-thienyl | Fc1ccc(CSCc2cccs2)cc1 | [CH2]c1ccc(F)cc1 + [S]Cc1cccs1 | 275.5 |

### Loss of water

| substituent | molecule | product | reaction enthalpy (kJ/mol) |
| --- | --- | --- | --- |
| difluoromethyl | C#CC(O)(CC(F)F)OC | C#CC(=CC(F)F)OC + O | 48.3 |
| carboxymethyl | C#CC(O)(CCC(=O)O)OC | C#CC(=CCC(=O)O)OC + O | 49.6 |
| acetamido | C#CC(O)(CNC(C)=O)OC | C#CC(=CNC(C)=O)OC + O | 49.7 |
| H | C#CC(C)(O)OC | C#CC(=C)OC + O | 53.5 |
| methylthio | C#CC(O)(CSC)OC | C#CC(=CSC)OC + O | 58.2 |
| nitro | C#CC(O)(C[N+](=O)[O-])OC | C#CC(=C[N+](=O)[O-])OC + O | 67.7 |